**Reaction enthalpies from bond strengths, calculated (gas phase, 298.15 K, bond dissociation enthalpies in kJ/mol, ±2 kJ/mol)**

CC(=O)OC(C)OC(F)(F)F + BrBr (bromine) → Br (hydrogen bromide) + CC(=O)OC(CBr)OC(F)(F)F
Broken: H-C in CC(=O)OC(C)OC(F)(F)F 437.7, Br-Br in BrBr (bromine) 192.5
Formed: H-Br in Br (hydrogen bromide) 364.7, C-Br in CC(=O)OC(CBr)OC(F)(F)F 297.4
ΔH = 630.2 - 662.1 = -31.9 kJ/mol

FC(F)(F)C1CC(Br)CO1 + N (ammonia) → NC1CC(Br)CO1 + FC(F)F (fluoroform)
Broken: C-C in FC(F)(F)C1CC(Br)CO1 396.8, N-H in N (ammonia) 448.6
Formed: C-N in NC1CC(Br)CO1 370.8, C-H in FC(F)F (fluoroform) 446.1
ΔH = 845.4 - 816.9 = 28.5 kJ/mol

CS(=O)(=O)COC(=O)C(O)[N+](=O)[O-] + N (ammonia) → CS(=O)(=O)COC(=O)C(N)[N+](=O)[O-] + O (water)
Broken: C-O in CS(=O)(=O)COC(=O)C(O)[N+](=O)[O-] 404.1, N-H in N (ammonia) 448.6
Formed: C-N in CS(=O)(=O)COC(=O)C(N)[N+](=O)[O-] 371.8, O-H in O (water) 496.4
ΔH = 852.7 - 868.2 = -15.5 kJ/mol